Bond dissociation enthalpy by substituent (computed, gas phase, 298.15 K, from a machine-learned potential, ±0.5 kcal/mol)

substituent  molecule                     product                              bond dissociation enthalpy (kcal/mol)
tert-butyl   CC(C)(C)c1cc(S(C)(=O)=O)on1  CC(C)(C)c1[c]c(S(C)(=O)=O)on1 + [H]  122.2
cyclopropyl  CS(=O)(=O)c1cc(C2CC2)no1     CS(=O)(=O)c1[c]c(C2CC2)no1 + [H]     122.4
bromo        CS(=O)(=O)c1cc(Br)no1        CS(=O)(=O)c1[c]c(Br)no1 + [H]        122.4
vinyl        C=Cc1cc(S(C)(=O)=O)on1       C=Cc1[c]c(S(C)(=O)=O)on1 + [H]       122.6
mercapto     CS(=O)(=O)c1cc(S)no1         CS(=O)(=O)c1[c]c(S)no1 + [H]         123.1
methylthio   CSc1cc(S(C)(=O)=O)on1        CSc1[c]c(S(C)(=O)=O)on1 + [H]        123.4
aminomethyl  CS(=O)(=O)c1cc(CN)no1        CS(=O)(=O)c1[c]c(CN)no1 + [H]        123.5
chloro       CS(=O)(=O)c1cc(Cl)no1        CS(=O)(=O)c1[c]c(Cl)no1 + [H]        124.2

substituent    molecule            product                     bond dissociation enthalpy (kcal/mol)
acetamido      C=CCC(O)CNC(C)=O    [CH2]C=C + CC(=O)NC[CH]O    70.6
dimethylamino  C=CCC(O)CN(C)C      [CH2]C=C + CN(C)C[CH]O      71.0
carbamoyl      C=CCC(O)CC(N)=O     [CH2]C=C + NC(=O)C[CH]O     71.8
hydroperoxy    C=CCC(O)COO         [CH2]C=C + O[CH]COO         72.0
vinyl          C=CCC(O)CC=C        [CH2]C=C + C=CC[CH]O        72.2
hydroxy        C=CCC(O)CO          [CH2]C=C + O[CH]CO          72.7
benzyl         C=CCC(O)CCc1ccccc1  [CH2]C=C + O[CH]CCc1ccccc1  73.5
methyl         C=CCC(O)CC          [CH2]C=C + CC[CH]O          73.6

substituent    molecule               product                         bond dissociation enthalpy (kcal/mol)
dimethylamino  CN(C)C(N)Cc1ccco1      CN(C)C(N)[CH]c1ccco1 + [H]      86.1
H              NCCc1ccco1             NC[CH]c1ccco1 + [H]             86.3
cyanomethyl    N#CCC(N)Cc1ccco1       N#CCC(N)[CH]c1ccco1 + [H]       86.5
4-pyridyl      NC(Cc1ccco1)c1ccncc1   NC([CH]c1ccco1)c1ccncc1 + [H]   87.1
benzyl         NC(Cc1ccccc1)Cc1ccco1  NC([CH]c1ccco1)Cc1ccccc1 + [H]  87.1
hydroxy        NC(O)Cc1ccco1          NC(O)[CH]c1ccco1 + [H]          88.3